**Computed tautomeric equilibria (gas phase, 298.15 K, machine-learned potential, ±0.4 kcal/mol)**

tautomer A,tautomer B,ΔH (A to B) (kcal/mol),ΔG (A to B) (kcal/mol),B at equilibrium (%)
CN(C)C1CCC(=O)N1,CN(C)C1CC=C(O)N1,27.0,26.8,<1
CN(C)C1CCC(=O)N1,CN(C)C1CCC(O)=N1,11.8,11.8,<1
Nc1nc(C=O)n[nH]1,Nc1nnc(C=O)[nH]1,2.1,2.2,3
Nc1nc(C=O)n[nH]1,N=C1N=NC(C=O)N1,31.0,30.9,<1
Nc1nc(C=O)n[nH]1,N=C1N=NC(=CO)N1,28.5,28.4,<1
Nc1nc(C=O)n[nH]1,N=c1nc(C=O)[nH][nH]1,23.1,23.3,<1
C#Cc1cc(N)on1,C#CC1=NOC(=N)C1,9.1,9.0,<1
C#Cc1cc(N)on1,C#Cc1cc(=N)o[nH]1,16.3,16.5,<1